## Tautomeric equilibria (calculated, gas phase, 298.15 K, from a machine-learned potential, ±0.018 eV)

tautomer A: tautomer B; ΔH (A to B) (eV); ΔG (A to B) (eV)
- COC(=O)C1C=CC=C1: COC(O)=C1C=CC=C1; 0.605; 0.601
- COC(=O)C1C=CC=C1: COC(=O)C1=CC=CC1; -0.270; -0.271
- NC(=O)C1C=CC=C1: N=C(O)C1=CC=CC1; 0.293; 0.312
- NC(=O)C1C=CC=C1: N=C(O)C1C=CC=C1; 0.568; 0.580
- NC(=O)C1C=CC=C1: NC(=O)C1=CC=CC1; -0.163; -0.165
- NC(=O)C1C=CC=C1: NC(O)=C1C=CC=C1; 0.390; 0.389
- O=C(O)CC1C=CC=C1: OC(O)=CC1C=CC=C1; 1.059; 1.062
- CC(=O)C1C=CC=CC=C1: CC(O)=C1C=CC=CC=C1; 0.265; 0.265
- CC(=O)C1C=CC=CC=C1: C=C(O)C1C=CC=CC=C1; 0.502; 0.530
- CC(=O)C1C=CC=CC=C1: CC(=O)C1=CC=CCC=C1; -0.119; -0.106
- CC(=O)C1C=CC=CC=C1: CC(=O)C1=CCC=CC=C1; -0.125; -0.112
- CC(=O)OC1C=CC=CC=C1: C=C(O)OC1C=CC=CC=C1; 1.086; 1.122
- O=C(O)CC1C=CC=CC=C1: OC(O)=CC1C=CC=CC=C1; 1.161; 1.132